Tautomers, computed (isolated molecules, 298.15 K, from a machine-learned potential, ±0.3 kcal/mol):

tautomer A: tautomer B | ΔH (A to B) (kcal/mol) | ΔG (A to B) (kcal/mol)
- Nc1ccc(F)cn1: N=c1ccc(F)c[nH]1 | 16.3 | 16.2
- nitrooxirane (O=[N+]([O-])C1CO1): [O-][N+](O)=C1CO1 | 32.3 | 31.2
- CCCC(=O)CBr: CCCC(O)=CBr | 7.0 | 7.2
- CCCC(=O)CBr: CCC=C(O)CBr | 8.4 | 8.3
- CCN(C)C(=O)COC: CCN(C)C(O)=COC | 21.8 | 22.3
- C#CCc1ccncn1: C#CC=C1C=CNC=N1 | 12.3 | 12.1
- C#CCc1ccncn1: C#CC=C1C=CN=CN1 | 8.6 | 8.8
- CC(=N)C(F)(F)F: C=C(N)C(F)(F)F | 2.9 | 3.2